**Enthalpies of isomers, computed (gas phase, 298.15 K)**

**C10H21NSi (±0.2 kcal/mol)**

isomer	relative enthalpy (kcal/mol)
C=CCCN(C)/C=C\[Si](C)(C)C	5.1
C=CCCN(C)/C=C/[Si](C)(C)C	0.0

**C8H12SSi (±0.2 kcal/mol)**

isomer	relative enthalpy (kcal/mol)
C#CC[C@@H](C=C)S/C=C/[SiH3]	0.0
C#CC[C@@H](C=C)S/C=C\[SiH3]	1.4

**C6H4F6O4 (±0.7 kcal/mol)**

isomer	relative enthalpy (kcal/mol)
O=C(/C=C/[C@@H](O)OC(F)(F)F)OC(F)(F)F	22.7
O=C(/C=C(\O)OC(F)(F)F)COC(F)(F)F	22.1
O=C(/C=C/OC(F)(F)F)OCOC(F)(F)F	27.3
O=C(CCC(=O)OC(F)(F)F)OC(F)(F)F	0.0

**C6H9BrO2 (±0.19 kcal/mol)**

isomer	relative enthalpy (kcal/mol)
COCCC(=O)/C=C\Br	2.5
COCCC(=O)/C=C/Br	0.0

**C15H22 (±0.2 kcal/mol)**

isomer	relative enthalpy (kcal/mol)
Cc1ccc([C@@H]2CC[C@H]2C(C)(C)C)cc1	0.0
Cc1ccc([C@@H]2CC[C@@H]2C(C)(C)C)cc1	3.9

**C9H11NOS (±0.2 kcal/mol)**

isomer	relative enthalpy (kcal/mol)
C=C[C@@H](CC#N)S/C=C\C(C)=O	1.9
C=C[C@@H](CC#N)S/C=C/C(C)=O	0.0

**C14H16N2O3 (±0.3 kcal/mol)**

isomer	relative enthalpy (kcal/mol)
N/C(C=O)=C\[C@@H]1CC[C@H](OC(=O)c2ccccn2)C1	0.0
N/C(C=O)=C/[C@@H]1CC[C@H](OC(=O)c2ccccn2)C1	3.8
N/C(C=O)=C/[C@@H]1CC[C@@H](OC(=O)c2ccccn2)C1	3.6
N/C(C=O)=C\[C@@H]1CC[C@@H](OC(=O)c2ccccn2)C1	0.0

**C13H12N2O3 (±0.8 kcal/mol)**

isomer	relative enthalpy (kcal/mol)
COC(=O)c1cc(OC)nc(-c2ccccc2)n1	0.0
C=C[C@@H](OC(=O)CC(N)=O)c1ccc(C#N)cc1	2.0
O=C(OCc1ccncc1)OCc1ccncc1	8.1
O=C(Oc1ccccc1)[C@@H]1CCc2nnoc2C1	33.8